Conformers (calculated, gas phase, atoms numbered as in the SMILES, hydrogens last, ±0.1 kcal/mol)

C=C[C@H]1CC[C@H](NS(=O)(=O)c2ccncc2)CC1:

| conformer | shape | energy above the lowest (kcal/mol) |
| --- | --- | --- |
| 1 | C1-C2-C3-C4 -123°; C5-C6-N7-S8 144°; C6-N7-S8-O9 47°; N7-S8-C11-C12 94°; C2 on C3 equatorial; N7 on C6 equatorial | 0.00 |
| 2 | C1-C2-C3-C4 118°; C5-C6-N7-S8 147°; C6-N7-S8-O9 160°; N7-S8-C11-C12 -72°; C2 on C3 equatorial; N7 on C6 equatorial | 0.04 |
| 3 | C1-C2-C3-C4 119°; C5-C6-N7-S8 152°; C6-N7-S8-O9 161°; N7-S8-C11-C12 114°; C2 on C3 equatorial; N7 on C6 equatorial | 0.06 |
| 4 | C1-C2-C3-C4 120°; C5-C6-N7-S8 168°; C6-N7-S8-O9 -152°; N7-S8-C11-C12 56°; C2 on C3 equatorial; N7 on C6 equatorial | 0.19 |
| 5 | C1-C2-C3-C4 -123°; C5-C6-N7-S8 150°; C6-N7-S8-O9 26°; N7-S8-C11-C12 -74°; C2 on C3 equatorial; N7 on C6 equatorial | 0.37 |

C=C[C@@H]1CC[C@@H](Nc2nnno2)N1:

| conformer | shape | energy above the lowest (kcal/mol) |
| --- | --- | --- |
| 1 | C1-C2-C3-C4 111°; C5-C6-N7-C8 -176°; C6-N7-C8-N9 17° | 0.00 |
| 2 | C1-C2-C3-C4 111°; C5-C6-N7-C8 176°; C6-N7-C8-N9 -12° | 0.40 |
| 3 | C1-C2-C3-C4 -9°; C5-C6-N7-C8 -71°; C6-N7-C8-N9 11° | 1.26 |
| 4 | C1-C2-C3-C4 130°; C5-C6-N7-C8 -71°; C6-N7-C8-N9 12° | 1.30 |
| 5 | C1-C2-C3-C4 -9°; C5-C6-N7-C8 -171°; C6-N7-C8-N9 18° | 1.54 |

C=C[C@@H]1CC[C@@H](OC(=O)[C@@H]2CCCOC2)C1:

| conformer | shape | energy above the lowest (kcal/mol) |
| --- | --- | --- |
| 1 | C1-C2-C3-C4 122°; C5-C6-O7-C8 -168°; C6-O7-C8-O9 3°; O7-C8-C10-C11 169°; C8 on C10 axial | 0.00 |
| 2 | C1-C2-C3-C4 -121°; C5-C6-O7-C8 -167°; C6-O7-C8-O9 3°; O7-C8-C10-C11 72°; C8 on C10 equatorial | 0.32 |
| 3 | C1-C2-C3-C4 122°; C5-C6-O7-C8 -78°; C6-O7-C8-O9 1°; O7-C8-C10-C11 175°; C8 on C10 axial | 0.34 |
| 4 | C1-C2-C3-C4 -5°; C5-C6-O7-C8 -76°; C6-O7-C8-O9 1°; O7-C8-C10-C11 -158°; C8 on C10 equatorial | 0.39 |
| 5 | C1-C2-C3-C4 -5°; C5-C6-O7-C8 -164°; C6-O7-C8-O9 1°; O7-C8-C10-C11 -147°; C8 on C10 equatorial | 0.41 |

C=C[C@@H]1CC[C@@H](OC(=O)[C@H]2CCCOC2)C1:

| conformer | shape | energy above the lowest (kcal/mol) |
| --- | --- | --- |
| 1 | C1-C2-C3-C4 -122°; C5-C6-O7-C8 -165°; C6-O7-C8-O9 1°; O7-C8-C10-C11 171°; C8 on C10 equatorial | 0.00 |
| 2 | C1-C2-C3-C4 122°; C5-C6-O7-C8 -167°; C6-O7-C8-O9 3°; O7-C8-C10-C11 75°; C8 on C10 equatorial | 0.51 |
| 3 | C1-C2-C3-C4 -6°; C5-C6-O7-C8 -168°; C6-O7-C8-O9 3°; O7-C8-C10-C11 66°; C8 on C10 equatorial | 0.63 |
| 4 | C1-C2-C3-C4 -6°; C5-C6-O7-C8 -165°; C6-O7-C8-O9 -1°; O7-C8-C10-C11 159°; C8 on C10 equatorial | 0.71 |
| 5 | C1-C2-C3-C4 -4°; C5-C6-O7-C8 -78°; C6-O7-C8-O9 0°; O7-C8-C10-C11 59°; C8 on C10 equatorial | 0.76 |

C=C[C@@H]1CC[C@H](OC(=O)[C@@H]2CCCOC2)C1:

| conformer | shape | energy above the lowest (kcal/mol) |
| --- | --- | --- |
| 1 | C1-C2-C3-C4 -120°; C5-C6-O7-C8 169°; C6-O7-C8-O9 -1°; O7-C8-C10-C11 58°; C8 on C10 equatorial | 0.00 |
| 2 | C1-C2-C3-C4 -122°; C5-C6-O7-C8 164°; C6-O7-C8-O9 0°; O7-C8-C10-C11 -172°; C8 on C10 equatorial | 0.05 |
| 3 | C1-C2-C3-C4 -4°; C5-C6-O7-C8 169°; C6-O7-C8-O9 0°; O7-C8-C10-C11 -174°; C8 on C10 equatorial | 0.12 |
| 4 | C1-C2-C3-C4 -5°; C5-C6-O7-C8 82°; C6-O7-C8-O9 0°; O7-C8-C10-C11 -63°; C8 on C10 equatorial | 0.36 |
| 5 | C1-C2-C3-C4 121°; C5-C6-O7-C8 165°; C6-O7-C8-O9 1°; O7-C8-C10-C11 -163°; C8 on C10 equatorial | 0.62 |

C=C[C@@H]1CC[C@@H](OC(=O)c2cn(C(C)(C)C)cn2)S[C@H](C(N)=O)C1:

| conformer | shape | energy above the lowest (kcal/mol) |
| --- | --- | --- |
| 1 | C1-C2-C3-C4 -122°; C5-C6-O7-C8 -154°; C6-O7-C8-O9 2°; O7-C8-C10-C11 3°; C11-N12-C13-C14 -104° | 0.00 |
| 2 | C1-C2-C3-C4 14°; C5-C6-O7-C8 -155°; C6-O7-C8-O9 3°; O7-C8-C10-C11 4°; C11-N12-C13-C14 -176° | 0.81 |
| 3 | C1-C2-C3-C4 123°; C5-C6-O7-C8 -155°; C6-O7-C8-O9 3°; O7-C8-C10-C11 4°; C11-N12-C13-C14 31° | 0.95 |
| 4 | C1-C2-C3-C4 1°; C5-C6-O7-C8 -150°; C6-O7-C8-O9 6°; O7-C8-C10-C11 -175°; C11-N12-C13-C14 64° | 1.88 |
| 5 | C1-C2-C3-C4 127°; C5-C6-O7-C8 -89°; C6-O7-C8-O9 -2°; O7-C8-C10-C11 177°; C11-N12-C13-C14 179° | 2.48 |